Acidities, computed (gas phase, 298.15 K, from a machine-learned potential, ±0.02 eV)

CC(C)c1cccc(S(=O)(=O)NCN(C)C)c1

ion formed,atom,deprotonation enthalpy (eV)
CC(C)c1cccc(S(=O)(=O)[N-]CN(C)C)c1,N,14.785

C[Si](C)(C)N1CCCC1C(Cl)c1ncc(S)o1

ion formed,atom,deprotonation enthalpy (eV)
C[Si](C)(C)N1CCCC1C(Cl)c1ncc([S-])o1,S,14.034

NC(=O)C1NCCS1

ion formed,atom,deprotonation enthalpy (eV)
[NH-]C(=O)C1NCCS1,N,15.260
NC(=O)[C-]1NCCS1,C,16.051

C#Cc1ccc(O)o1

ion formed,atom,deprotonation enthalpy (eV)
C#Cc1ccc([O-])o1,O,14.361
[C-]#Cc1ccc(O)o1,C,15.974

O=C1OCCC1c1ccccc1

ion formed,atom,deprotonation enthalpy (eV)
O=C1OCC[C-]1c1ccccc1,C,15.120

C#Cc1c(SC)cccc1N(C)C

ion formed,atom,deprotonation enthalpy (eV)
[C-]#Cc1c(SC)cccc1N(C)C,C,15.938

CC(=O)c1nnns1

ion formed,atom,deprotonation enthalpy (eV)
[CH2-]C(=O)c1nnns1,C,14.855

C=CC(OC(C)=O)C(=O)OC

ion formed,atom,deprotonation enthalpy (eV)
C=C[C-](OC(C)=O)C(=O)OC,C,15.285
C=CC(OC([CH2-])=O)C(=O)OC,C,15.827